Calculated reaction energies (gas phase, 298.15 K, ±0.8 kcal/mol):

reaction	type	reaction enthalpy (kcal/mol)
CC(C[N+](=O)[O-])c1ccccc1 + chlorine (ClCl) ⇌ CC(C[N+](=O)[O-])c1cccc(Cl)c1 + hydrogen chloride (Cl)	chlorination of the aromatic ring	-29.2
CC(C[N+](=O)[O-])c1ccccc1 + chlorine (ClCl) ⇌ CC(C[N+](=O)[O-])c1ccc(Cl)cc1 + hydrogen chloride (Cl)	chlorination of the aromatic ring	-29.0
CC(Cc1ccccc1)C(=O)N=[N+]=[N-] + chlorine (ClCl) ⇌ CC(Cl)(Cc1ccccc1)C(=O)N=[N+]=[N-] + hydrogen chloride (Cl)	chlorination of a saturated carbon	-28.2
CC(Cc1ccccc1)C(=O)N=[N+]=[N-] + methane (C) ⇌ CC(C)Cc1ccccc1 + [N-]=[N+]=NC=O	exchange of groups with methane	10.3
CC(Cc1ccccc1)C(C)(C)C + chlorine (ClCl) ⇌ CC(C(Cl)c1ccccc1)C(C)(C)C + hydrogen chloride (Cl)	chlorination of a saturated carbon	-27.7
CC(Cc1ccccc1)C(C)(C)C + nitric acid (O[N+](=O)[O-]) ⇌ CC(Cc1ccccc1[N+](=O)[O-])C(C)(C)C + water (O)	nitration of the aromatic ring with nitric acid	-28.9
CC(Cc1ccccc1)C(N)=O + chlorine (ClCl) ⇌ CC(Cc1ccccc1Cl)C(N)=O + hydrogen chloride (Cl)	chlorination of the aromatic ring	-30.5
CC(Cc1ccccc1)C(N)=O + methane (C) ⇌ CC(C)Cc1ccccc1 + formamide (NC=O)	exchange of groups with methane	9.2